# Conformers, computed (gas phase, atoms numbered as in the SMILES, hydrogens last, ±0.4 kJ/mol)

## O=Cc1ccnc(C(=O)O)c1

conformer	shape	energy above the lowest (kJ/mol)
1	O1-C2-C3-C4 0°; N6-C7-C8-O9 -180°; C7-C8-O10-H15 0°; hydrogen bond O10-H···N6 2.00 Å	0.00
2	O1-C2-C3-C4 -179°; N6-C7-C8-O9 180°; C7-C8-O10-H15 0°; hydrogen bond O10-H···N6 1.99 Å	3.90
3	O1-C2-C3-C4 0°; N6-C7-C8-O9 180°; C7-C8-O10-H15 180°	13.53
4	O1-C2-C3-C4 0°; N6-C7-C8-O9 -1°; C7-C8-O10-H15 -180°	19.51

## C=C[C@H]1C[C@@H](CN)C(=O)O1

conformer	shape	energy above the lowest (kJ/mol)
1	C1-C2-C3-C4 118°; C4-C5-C6-N7 62°; C5-C6-N7-H20 -165°	0.00
2	C1-C2-C3-C4 -115°; C4-C5-C6-N7 61°; C5-C6-N7-H20 77°	2.01
3	C1-C2-C3-C4 117°; C4-C5-C6-N7 -172°; C5-C6-N7-H20 -64°	2.67
4	C1-C2-C3-C4 -114°; C4-C5-C6-N7 -172°; C5-C6-N7-H20 -64°	3.67
5	C1-C2-C3-C4 117°; C4-C5-C6-N7 -178°; C5-C6-N7-H20 65°	4.85